## Effects of one substituent, calculated (gas phase, 298.15 K, ±3 kJ/mol)

### Bond dissociation enthalpy

| substituent | molecule | product | bond dissociation enthalpy (kJ/mol) |
| --- | --- | --- | --- |
| hydroxy | OCc1cccc(O)n1 | OCc1c[c]cc(O)n1 + [H] | 472 |
| cyano | N#Cc1cccc(CO)n1 | N#Cc1c[c]cc(CO)n1 + [H] | 473 |
| chloro | OCc1cccc(Cl)n1 | OCc1c[c]cc(Cl)n1 + [H] | 472 |
| carbamoyl | NC(=O)c1cccc(CO)n1 | NC(=O)c1c[c]cc(CO)n1 + [H] | 471 |
| methylsulfonyl | CS(=O)(=O)c1cccc(CO)n1 | CS(=O)(=O)c1c[c]cc(CO)n1 + [H] | 472 |

### Hydrogenation of the C=O bond with [H][H]

| substituent | molecule | product | reaction enthalpy (kJ/mol) |
| --- | --- | --- | --- |
| tert-butyl | CC(C)(C)CC(=O)c1cccc(CN)c1 | CC(C)(C)CC(O)c1cccc(CN)c1 | -48 |
| carboxy | NCc1cccc(C(=O)CC(=O)O)c1 | NCc1cccc(C(O)CC(=O)O)c1 | -64 |
| ethyl | CCCC(=O)c1cccc(CN)c1 | CCCC(O)c1cccc(CN)c1 | -50 |
| ethynyl | C#CCC(=O)c1cccc(CN)c1 | C#CCC(O)c1cccc(CN)c1 | -62 |
| amino | NCC(=O)c1cccc(CN)c1 | NCc1cccc(C(O)CN)c1 | -60 |